# Computed conformers (isolated molecules, atoms numbered as in the SMILES, hydrogens last, ±0.1 kcal/mol)

## C#CCCSCc1ccccc1

| conformer | shape | ΔE (kcal/mol) |
| --- | --- | --- |
| 1 | C2-C3-C4-S5 -180°; C3-C4-S5-C6 71°; C4-S5-C6-C7 56°; S5-C6-C7-C8 67° | 0.00 |
| 2 | C2-C3-C4-S5 179°; C3-C4-S5-C6 92°; C4-S5-C6-C7 -59°; S5-C6-C7-C8 108° | 0.19 |
| 3 | C2-C3-C4-S5 69°; C3-C4-S5-C6 -88°; C4-S5-C6-C7 -58°; S5-C6-C7-C8 -69° | 0.38 |
| 4 | C2-C3-C4-S5 -61°; C3-C4-S5-C6 -66°; C4-S5-C6-C7 -56°; S5-C6-C7-C8 117° | 0.84 |
| 5 | C2-C3-C4-S5 180°; C3-C4-S5-C6 -179°; C4-S5-C6-C7 -61°; S5-C6-C7-C8 109° | 0.90 |

## C#CCCSCc1ccncc1

| conformer | shape | ΔE (kcal/mol) |
| --- | --- | --- |
| 1 | C2-C3-C4-S5 179°; C3-C4-S5-C6 71°; C4-S5-C6-C7 57°; S5-C6-C7-C8 -112° | 0.00 |
| 2 | C2-C3-C4-S5 70°; C3-C4-S5-C6 -87°; C4-S5-C6-C7 -58°; S5-C6-C7-C8 111° | 0.08 |
| 3 | C2-C3-C4-S5 60°; C3-C4-S5-C6 64°; C4-S5-C6-C7 57°; S5-C6-C7-C8 61° | 0.73 |
| 4 | C2-C3-C4-S5 180°; C3-C4-S5-C6 -179°; C4-S5-C6-C7 -62°; S5-C6-C7-C8 110° | 0.81 |
| 5 | C2-C3-C4-S5 -64°; C3-C4-S5-C6 -93°; C4-S5-C6-C7 61°; S5-C6-C7-C8 66° | 1.16 |